Bond dissociation enthalpy by substituent, computed (isolated molecules, 298.15 K, from a machine-learned potential, ±1.8 kJ/mol):

substituent: molecule; product; bond dissociation enthalpy (kJ/mol)
- acetoxy: CC(=O)OCC(O)CN; CC(=O)OCC(O)[CH]N + [H]; 383
- methoxycarbonyl: COC(=O)CC(O)CN; COC(=O)CC(O)[CH]N + [H]; 386
- nitro: NCC(O)C[N+](=O)[O-]; N[CH]C(O)C[N+](=O)[O-] + [H]; 387
- mercapto: NCC(O)CS; N[CH]C(O)CS + [H]; 390
- methylthio: CSCC(O)CN; CSCC(O)[CH]N + [H]; 390